Relaxed molecules: calculated positions (nm); atoms in no particular order

atom x y z
C1 0.1519 0.1293 0.2766
C2 0.2769 0.1889 0.2855
C3 0.3401 0.2387 0.1724
H4 0.3265 0.2650 -0.0391
C5 0.0900 0.1180 0.1529
H6 -0.0082 0.0735 0.1474
H7 -0.0021 -0.3256 -0.0493
H8 -0.3320 0.0118 -0.1008
H9 -0.0971 -0.1574 -0.2059
C10 0.1522 0.1652 0.0365
C11 -0.3098 -0.0428 -0.3027
Cl12 0.3551 0.2017 0.4394
H13 0.1358 0.2170 -0.1739
C14 -0.0665 -0.2945 0.0337
H15 0.0313 -0.1378 0.0898
H16 -0.3992 0.0073 -0.3363
C17 -0.1871 -0.2192 -0.0209
O18 0.0067 -0.2217 0.1300
H19 -0.2542 -0.2897 -0.0702
C20 -0.0027 0.0703 -0.1384
H21 0.1036 0.0920 0.3658
H22 -0.1004 -0.3847 0.0843
C23 -0.1520 -0.1122 -0.1227
O24 -0.0642 -0.0190 -0.0562
H25 -0.2511 -0.0954 -0.3770
C26 -0.2730 -0.0413 -0.1747
C27 0.2772 0.2268 0.0493
C28 0.0937 0.1535 -0.0971
H29 0.4371 0.2855 0.1810
H30 -0.0362 0.0702 -0.2413
H31 -0.2419 -0.1738 0.0620

Bonds of each atom but hydrogen, with their lengths:
C1: C2 0.1388, C5 0.1388, H21 0.1081
C2: C1 0.1388, C3 0.1388, Cl12 0.1731
C3: C2 0.1388, C27 0.1388, H29 0.1080
C5: C1 0.1388, H6 0.1080, C10 0.1402
C10: C5 0.1402, C27 0.1399, C28 0.1463
C11: H16 0.1078, H25 0.1083, C26 0.1332
Cl12: C2 0.1731
C14: H7 0.1096, C17 0.1523, O18 0.1412, H22 0.1088
C17: C14 0.1523, H19 0.1091, C23 0.1518, H31 0.1093
O18: C14 0.1412, H15 0.0962
C20: O24 0.1361, C28 0.1339, H30 0.1082
C23: H9 0.1094, C17 0.1518, O24 0.1443, C26 0.1496
O24: C20 0.1361, C23 0.1443
C26: H8 0.1085, C11 0.1332, C23 0.1496
C27: C3 0.1388, H4 0.1082, C10 0.1399
C28: C10 0.1463, H13 0.1082, C20 0.1339

Double bonds: C11=C26, C20=C28
Aromatic bonds: C1:C2, C1:C5, C2:C3, C3:C27, C5:C10, C10:C27

SMILES: C=C[C@H](CCO)O/C=C\c1ccc(Cl)cc1

Atoms in the order of the SMILES: C11, C26, C23, C17, C14, O18, O24, C20, C28, C10, C5, C1, C2, Cl12, C3, C27

atom x y z
C1 0.1941 -0.1133 -0.3854
H2 -0.2630 0.0262 0.2423
H3 0.2284 -0.2024 -0.4367
H4 -0.0780 -0.1202 0.3062
H5 0.2758 -0.0421 -0.3756
H6 -0.2655 -0.0369 0.0771
O7 0.0932 -0.0415 -0.1867
H8 -0.0504 0.1167 0.3409
H9 -0.1188 0.2223 -0.0420
C10 -0.0112 0.1306 0.2401
H11 0.0017 0.1744 -0.1615
H12 0.0976 0.1240 0.2445
H13 -0.0381 0.2310 0.2075
O14 0.1475 -0.2604 -0.2008
H15 0.0708 -0.1302 0.2119
C16 -0.0689 0.0236 0.1469
C17 0.1439 -0.1506 -0.2493
H18 0.1147 -0.0651 -0.4421
C19 -0.0120 0.0420 0.0070
H20 -0.0808 -0.1941 0.1465
H21 -0.2514 0.1370 0.1059
C22 -0.0368 -0.1137 0.2055
C23 -0.0200 0.1786 -0.0553
C24 0.0431 -0.0602 -0.0584
H25 0.0518 0.2464 -0.0089
C26 -0.2214 0.0387 0.1422
H27 0.0539 -0.1605 -0.0214

Bonds of each atom but hydrogen, with their lengths:
C1: H3 0.1084, H5 0.1088, C17 0.1498, H18 0.1088
O7: C17 0.1356, C24 0.1390
C10: H8 0.1090, H12 0.1091, H13 0.1089, C16 0.1532
O14: C17 0.1201
C16: C10 0.1532, C19 0.1521, C22 0.1527, C26 0.1533
C17: C1 0.1498, O7 0.1356, O14 0.1201
C19: C16 0.1521, C23 0.1503, C24 0.1333
C22: H4 0.1090, H15 0.1090, C16 0.1527, H20 0.1090
C23: H9 0.1088, H11 0.1085, C19 0.1503, H25 0.1091
C24: O7 0.1390, C19 0.1333, H27 0.1075
C26: H2 0.1091, H6 0.1091, C16 0.1533, H21 0.1090

Double bonds: O14=C17, C19=C24

SMILES: CC(=O)O/C=C(\C)C(C)(C)C

Atoms in the order of the SMILES: C1, C17, O14, O7, C24, C19, C23, C16, C26, C22, C10

atom x y z
Cl1 0.4190 0.1932 -0.2251
S2 0.2278 -0.0310 0.0954
C3 0.1032 -0.1066 -0.0079
C4 0.3450 0.0179 -0.0327
C5 -0.1068 0.1442 0.0794
H6 -0.0265 0.1766 0.0130
H7 -0.0699 0.1517 0.1818
C8 0.2995 0.1446 -0.1014
H9 -0.2524 -0.1408 -0.1624
H10 -0.3879 -0.0178 0.1398
Si11 -0.1626 -0.0289 0.0391
H12 -0.3308 -0.1844 0.1341
C13 -0.2150 -0.0411 -0.1390
C14 -0.3003 -0.0815 0.1534
O15 0.1167 -0.1171 -0.1275
H16 0.4408 0.0324 0.0168
C17 -0.0181 -0.1494 0.0675
H18 0.2051 0.1288 -0.1528
H19 -0.1309 -0.0209 -0.2054
H20 -0.1896 0.2144 0.0683
H21 -0.0490 -0.2471 0.0299
H22 0.2907 0.2271 -0.0313
H23 -0.2943 0.0306 -0.1611
H24 0.3530 -0.0638 -0.1040
H25 0.0028 -0.1569 0.1743
H26 -0.2701 -0.0744 0.2580

Bonds of each atom but hydrogen, with their lengths:
Cl1: C8 0.1787
S2: C3 0.1786, C4 0.1804
C3: S2 0.1786, O15 0.1208, C17 0.1491
C4: S2 0.1804, C8 0.1511, H16 0.1088, H24 0.1087
C5: H6 0.1091, H7 0.1091, Si11 0.1863, H20 0.1091
C8: Cl1 0.1787, C4 0.1511, H18 0.1086, H22 0.1086
Si11: C5 0.1863, C13 0.1860, C14 0.1865, C17 0.1903
C13: H9 0.1090, Si11 0.1860, H19 0.1090, H23 0.1092
C14: H10 0.1092, Si11 0.1865, H12 0.1090, H26 0.1091
O15: C3 0.1208
C17: C3 0.1491, Si11 0.1903, H21 0.1092, H25 0.1091

Double bond: C3=O15

SMILES: C[Si](C)(C)CC(=O)SCCCl

Atoms in the order of the SMILES: C14, Si11, C5, C13, C17, C3, O15, S2, C4, C8, Cl1